Relaxed molecules, calculated positions (Å). Atoms in no particular order

atom x y z
C1 -0.358 0.199 -0.950
H2 1.830 1.103 2.833
C3 -1.282 0.101 1.635
C4 1.017 0.443 2.568
C5 1.048 -0.142 -2.887
H6 -0.216 1.995 1.885
H7 0.523 -0.038 -0.360
H8 -1.072 0.426 -2.945
S9 -1.799 0.598 -0.085
H10 -1.887 -1.828 1.554
C11 -0.107 0.931 2.050
O12 2.053 -0.447 -2.292
H13 1.143 -0.613 2.758
O14 0.998 -0.076 -4.236
H15 -2.160 0.405 2.208
H16 -0.292 -1.632 1.268
N17 -1.069 -1.302 1.828
H18 1.881 -0.311 -4.545
C19 -0.249 0.194 -2.286

SMILES: C=C[C@H](N)S/C=C/C(=O)O

atom x y z
F1 -2.324 -0.357 -0.664
C2 -0.423 1.034 -2.088
H3 -0.575 -1.217 1.468
H4 2.723 -0.569 0.688
C5 0.125 -1.219 2.303
H6 -0.442 -1.266 3.233
H7 0.985 -1.495 -2.019
C8 0.553 0.998 -1.169
C9 -0.135 1.541 2.012
N10 1.111 -0.057 -0.512
H11 0.983 1.960 -0.918
H12 -0.712 1.949 -2.579
H13 0.752 -2.109 2.251
H14 1.651 -2.052 -0.477
H15 2.467 1.152 0.498
P16 1.170 0.290 2.332
H17 -0.769 1.613 2.895
C18 0.889 -1.425 -0.938
C19 1.949 0.199 0.641
O20 -1.108 -0.117 -2.517
C21 -2.337 -0.254 -2.000
H22 0.318 2.518 1.847
H23 -0.090 -1.810 -0.655
H24 -0.754 1.280 1.154
F25 -2.869 -1.360 -2.490
F26 -3.141 0.769 -2.298

SMILES: CN(/C=C\OC(F)(F)F)CP(C)C

atom x y z
C1 -0.331 3.876 -0.096
C2 0.030 -0.857 -1.443
C3 1.000 3.498 -0.241
C4 0.323 1.214 -0.416
H5 -0.588 4.918 0.031
O6 0.698 -0.118 -0.535
C7 1.336 2.160 -0.405
H8 -1.773 0.802 -0.232
C9 -1.009 1.566 -0.260
H10 0.631 -4.257 1.031
H11 -0.553 -0.297 -2.165
C12 0.013 -3.502 0.553
H13 -0.872 -3.962 0.120
N14 0.076 -2.116 -1.472
C15 -1.331 2.911 -0.107
H16 1.780 4.247 -0.230
C17 -0.452 -2.547 1.623
H18 2.361 1.840 -0.521
O19 2.021 -3.013 -0.644
F20 -1.303 -1.624 1.150
F21 -1.096 -3.209 2.591
H22 -2.366 3.198 0.018
F23 0.564 -1.896 2.189
C24 0.837 -2.832 -0.536

SMILES: O=C(CC(F)(F)F)/N=C\Oc1ccccc1